# Reaction enthalpies from bond strengths (calculated, isolated molecules, 298.15 K, bond dissociation enthalpies in kcal/mol, ±0.5 kcal/mol)

NC(=O)c1cncnn1 + CCl → CC(N)=O + Clc1cncnn1; broken C-C in NC(=O)c1cncnn1 100.2, C-Cl in CCl 83.6; formed C-C in CC(N)=O 87.7, C-Cl in Clc1cncnn1 92.2; ΔH 183.8 - 179.9 = 3.9 kcal/mol